Electron affinities of radicals (computed, gas phase, 298.15 K, ±0.6 kcal/mol)

{"radical": "[CH2]C(=O)Nc1ccc2c(C(=O)O)c[nH]c2c1", "anion": "[CH2-]C(=O)Nc1ccc2c(C(=O)O)c[nH]c2c1", "electron_affinity_kcal_per_mol": 46.4}
{"radical": "CC(=O)[N]c1ccc2c(C(=O)O)c[nH]c2c1", "anion": "CC(=O)[N-]c1ccc2c(C(=O)O)c[nH]c2c1", "electron_affinity_kcal_per_mol": 63.1}
{"radical": "CC(=O)Nc1ccc2c(C([O])=O)c[nH]c2c1", "anion": "CC(=O)Nc1ccc2c(C(=O)[O-])c[nH]c2c1", "electron_affinity_kcal_per_mol": 82.2}
{"radical": "CC(=O)Nc1ccc2c(c1)[N]C=C2C(=O)O", "anion": "CC(=O)Nc1ccc2c(C(=O)O)c[n-]c2c1", "electron_affinity_kcal_per_mol": 75.4}
{"radical": "[C]#CCSCOC(C)=O", "anion": "[C-]#CCSCOC(C)=O", "electron_affinity_kcal_per_mol": 78.7}
{"radical": "C#CCSCOC([CH2])=O", "anion": "C#CCSCOC([CH2-])=O", "electron_affinity_kcal_per_mol": 50.8}
{"radical": "N#Cc1ccc(C(=O)[CH]CC=O)cc1", "anion": "N#Cc1ccc(C(=O)[CH-]CC=O)cc1", "electron_affinity_kcal_per_mol": 65.5}
{"radical": "N#Cc1ccc(C(=O)C[CH]C=O)cc1", "anion": "N#Cc1ccc(C(=O)C[CH-]C=O)cc1", "electron_affinity_kcal_per_mol": 63.4}
{"radical": "[C]#CCCOC=CSC", "anion": "[C-]#CCCOC=CSC", "electron_affinity_kcal_per_mol": 73.5}
{"radical": "C1CC[N]SCC1", "anion": "C1CC[N-]SCC1", "electron_affinity_kcal_per_mol": 25.4}
{"radical": "[CH2]C(=O)N(C)CC(F)(F)F", "anion": "[CH2-]C(=O)N(C)CC(F)(F)F", "electron_affinity_kcal_per_mol": 43.9}
{"radical": "[NH]C(=O)COC(=O)Cc1ccccc1", "anion": "[NH-]C(=O)COC(=O)Cc1ccccc1", "electron_affinity_kcal_per_mol": 76.6}
{"radical": "NC(=O)[CH]OC(=O)Cc1ccccc1", "anion": "NC(=O)[CH-]OC(=O)Cc1ccccc1", "electron_affinity_kcal_per_mol": 38.6}
{"radical": "NC(=O)COC(=O)[CH]c1ccccc1", "anion": "NC(=O)COC(=O)[CH-]c1ccccc1", "electron_affinity_kcal_per_mol": 57.0}
{"radical": "CO[CH]C(=O)N(C)CCc1ccccc1", "anion": "CO[CH-]C(=O)N(C)CCc1ccccc1", "electron_affinity_kcal_per_mol": 32.7}
{"radical": "CSc1ccc(C([O])=O)cc1", "anion": "CSc1ccc(C(=O)[O-])cc1", "electron_affinity_kcal_per_mol": 84.4}
{"radical": "CN(C)C1=NN=C(Br)[N]1", "anion": "CN(C)c1nnc(Br)[n-]1", "electron_affinity_kcal_per_mol": 63.7}
{"radical": "[CH2]C(=O)CC(CC=O)P(C)C", "anion": "[CH2-]C(=O)CC(CC=O)P(C)C", "electron_affinity_kcal_per_mol": 52.4}
{"radical": "CC(=O)[CH]C(CC=O)P(C)C", "anion": "CC(=O)[CH-]C(CC=O)P(C)C", "electron_affinity_kcal_per_mol": 51.4}
{"radical": "CC(=O)CC([CH]C=O)P(C)C", "anion": "CC(=O)CC([CH-]C=O)P(C)C", "electron_affinity_kcal_per_mol": 54.2}